**Computed reaction enthalpies from bond strengths (isolated molecules, 298.15 K, bond dissociation enthalpies in kJ/mol, ±2 kJ/mol)**

CSC(O)=CC(C)=O + chlorine (ClCl) -> hydrogen chloride (Cl) + CC(=O)C=C(O)SCCl; broken H-C in CSC(O)=CC(C)=O 399, Cl-Cl in chlorine (ClCl) 242; formed H-Cl in hydrogen chloride (Cl) 431, C-Cl in CC(=O)C=C(O)SCCl 313; ΔH 641 - 744 = -103 kJ/mol